## Geometry and vibrations (calculated, isolated molecules, Å, at the energy minimum)

### CC(=O)[C@@H]1C[C@H](S)O[C@H]2CCCO[C@@H]2C1, C11H18O3S

33
CC(=O)[C@@H]1C[C@H](S)O[C@H]2CCCO[C@@H]2C1 C11H18O3S
C -4.0243 0.8784 0.2896
C -3.1955 -0.3346 -0.0491
O -3.6647 -1.4510 -0.0369
C -1.7384 -0.0867 -0.4056
C -1.1912 -1.2192 -1.2724
C -0.0271 -0.7663 -2.1471
S 0.8425 -2.2727 -2.7084
O 0.8314 0.1677 -1.5463
C 1.3146 -0.1612 -0.2476
C 2.7546 0.3098 -0.1715
C 3.2753 0.2195 1.2566
C 2.3259 0.9505 2.1846
O 1.0155 0.4168 2.0901
C 0.4574 0.5581 0.7936
C -0.9639 0.0402 0.9155
H -3.4873 1.5530 0.9545
H -4.9641 0.5731 0.7386
H -4.2256 1.4272 -0.6321
H -1.6804 0.8641 -0.9450
H -0.8937 -2.0505 -0.6305
H -1.9707 -1.6102 -1.9253
H -0.4035 -0.2533 -3.0288
H 1.6331 -1.6486 -3.5888
H 1.2709 -1.2424 -0.0842
H 3.3593 -0.2766 -0.8628
H 2.7822 1.3486 -0.5119
H 4.2746 0.6506 1.3302
H 3.3401 -0.8243 1.5702
H 2.6165 0.8432 3.2272
H 2.3052 2.0198 1.9373
H 0.4447 1.6216 0.5118
H -1.4879 0.7005 1.6084
H -0.9256 -0.9450 1.3860

Harmonic vibrations (cm^-1): 49, 67, 85, 104, 109, 123, 148, 190, 242, 256, 276, 292, 325, 349, 360, 380, 415, 439, 468, 497, 514, 570, 602, 615, 626, 745, 823, 853, 867, 883, 893, 904, 930, 967, 973, 987, 991, 1026, 1047, 1055, 1079, 1118, 1130, 1145, 1148, 1157, 1176, 1195, 1210, 1230, 1248, 1263, 1288, 1303, 1310, 1326, 1334, 1343, 1350, 1380, 1384, 1390, 1400, 1406, 1412, 1417, 1420, 1474, 1484, 1486, 1490, 1497, 1505, 1511, 1772, 2705, 2962, 2984, 3028, 3030, 3039, 3042, 3043, 3044, 3054, 3090, 3091, 3095, 3098, 3111, 3112, 3116, 3164
Zero-point energy: 176.7 kcal/mol
Entropy at 298.15 K (vibrations below 60 cm^-1 counted as 60): 509.0 J/(mol K)
Rotational constants (GHz): 0.641, 0.424, 0.280

### CC(=O)[C@H]1C[C@@H](S)O[C@@H]2CCCO[C@@H]2C1, C11H18O3S

33
CC(=O)[C@H]1C[C@@H](S)O[C@@H]2CCCO[C@@H]2C1 C11H18O3S
C 3.4252 -1.4600 1.3329
C 2.3592 -2.0356 0.4363
O 2.3632 -3.2008 0.1030
C 1.2731 -1.0790 -0.0211
C 0.6485 -1.5374 -1.3375
C 0.0855 -0.3669 -2.1360
S -1.0924 -1.0600 -3.3523
O -0.4669 0.6622 -1.3610
C -1.4373 0.2890 -0.3874
C -2.4355 1.4347 -0.3153
C -1.7381 2.6889 0.2008
C -1.0327 2.3846 1.5102
O -0.1276 1.2979 1.3824
C -0.7854 0.1074 0.9858
C 0.2203 -1.0228 1.0967
H 4.1089 -0.8737 0.7167
H 2.9994 -0.7815 2.0706
H 3.9775 -2.2581 1.8190
H 1.7124 -0.0835 -0.1292
H 1.3849 -2.0488 -1.9564
H -0.1311 -2.2740 -1.1310
H 0.8832 0.1210 -2.6912
H -1.2583 0.0766 -4.0384
H -1.9404 -0.6339 -0.6911
H -2.8665 1.5961 -1.3025
H -3.2454 1.1520 0.3623
H -1.0046 3.0257 -0.5309
H -2.4569 3.4949 0.3552
H -0.4396 3.2302 1.8511
H -1.7715 2.1445 2.2871
H -1.6003 -0.0992 1.6970
H 0.7011 -0.9136 2.0705
H -0.3121 -1.9769 1.1037

Harmonic vibrations (cm^-1): 46, 69, 92, 102, 114, 127, 156, 196, 236, 255, 280, 284, 304, 326, 379, 385, 409, 460, 486, 508, 573, 598, 609, 652, 736, 746, 811, 840, 866, 869, 873, 887, 917, 946, 956, 976, 1006, 1009, 1035, 1047, 1075, 1092, 1111, 1137, 1148, 1150, 1164, 1197, 1201, 1236, 1245, 1270, 1291, 1293, 1307, 1337, 1339, 1361, 1377, 1380, 1387, 1392, 1396, 1404, 1410, 1417, 1424, 1473, 1476, 1481, 1487, 1489, 1500, 1509, 1770, 2704, 2951, 2974, 3030, 3036, 3042, 3043, 3044, 3053, 3054, 3088, 3094, 3098, 3106, 3110, 3113, 3116, 3164
Zero-point energy: 176.9 kcal/mol
Entropy at 298.15 K (vibrations below 60 cm^-1 counted as 60): 505.5 J/(mol K)
Rotational constants (GHz): 0.649, 0.459, 0.295

### CC(=O)[C@@H]1C[C@@]1(Nc1nncc2nnnc(C(F)(F)F)c12)P(C)C, C13H14F3N6OP

38
CC(=O)[C@@H]1C[C@@]1(Nc1nncc2nnnc(C(F)(F)F)c12)P(C)C C13H14F3N6OP
C -1.2778 -3.4313 -0.8908
C -0.0810 -2.5260 -0.9326
O 0.8327 -2.6109 -0.1334
C -0.0732 -1.4996 -2.0131
C 1.2443 -0.8814 -2.3811
C 0.2472 -0.0524 -1.6301
N 0.5793 0.2385 -0.2651
C -0.2670 -0.0238 0.7605
N -1.4833 -0.4386 0.4373
N -2.3771 -0.8189 1.3776
C -2.0388 -0.8216 2.6380
C -0.7814 -0.3413 3.0782
N -0.5282 -0.3633 4.4177
N 0.5862 0.0946 4.8683
N 1.4764 0.6946 4.0399
C 1.2704 0.7251 2.7452
C 2.3383 1.5036 1.9896
F 3.1913 2.0970 2.7918
F 1.7734 2.4358 1.2167
F 3.0395 0.6832 1.1834
C 0.1323 0.1362 2.1417
P -0.5547 1.2499 -2.6554
C -1.7722 1.9851 -1.5031
C 0.7600 2.5249 -2.5208
H -1.3468 -3.9885 -1.8261
H -2.1814 -2.8293 -0.7940
H -1.1945 -4.1199 -0.0560
H -0.8248 -1.6076 -2.7819
H 2.0889 -1.2522 -1.8157
H 1.4225 -0.6420 -3.4189
H 1.5597 0.2499 -0.0517
H -2.7608 -1.1811 3.3565
H -1.3153 2.2641 -0.5529
H -2.5879 1.2910 -1.3185
H -2.1711 2.8822 -1.9772
H 1.0157 2.7350 -1.4813
H 1.6513 2.1953 -3.0533
H 0.4080 3.4436 -2.9892

Harmonic vibrations (cm^-1): 20, 29, 46, 70, 80, 84, 90, 112, 118, 141, 149, 159, 185, 193, 200, 210, 233, 240, 253, 267, 296, 306, 325, 334, 367, 393, 411, 438, 448, 464, 473, 511, 525, 556, 584, 591, 601, 610, 667, 689, 697, 724, 729, 737, 781, 782, 831, 834, 842, 854, 870, 883, 909, 911, 916, 944, 968, 972, 986, 1012, 1039, 1059, 1089, 1100, 1121, 1156, 1165, 1191, 1201, 1212, 1257, 1266, 1284, 1305, 1314, 1331, 1356, 1371, 1384, 1420, 1442, 1455, 1459, 1468, 1470, 1474, 1475, 1482, 1484, 1527, 1564, 1609, 1610, 1746, 3028, 3032, 3042, 3113, 3116, 3118, 3126, 3134, 3149, 3162, 3185, 3214, 3234, 3656
Zero-point energy: 171.3 kcal/mol
Entropy at 298.15 K (vibrations below 60 cm^-1 counted as 60): 658.2 J/(mol K)
Rotational constants (GHz): 0.310, 0.205, 0.163

### CC(=O)[C@@H]1C[C@@H]1S(=O)(=O)CC=O, C7H10O4S

22
CC(=O)[C@@H]1C[C@@H]1S(=O)(=O)CC=O C7H10O4S
C 1.7340 -2.2214 -0.6637
C 1.5490 -0.8995 0.0181
O 2.2459 0.0636 -0.2164
C 0.4921 -0.7940 1.0968
C -0.7974 -1.5465 1.0657
C -0.8004 -0.0509 0.8770
S -1.2011 0.5323 -0.7244
O -2.5866 0.8958 -0.7504
O -0.6839 -0.4108 -1.6742
C -0.2540 2.0338 -0.8571
C -0.8436 3.0747 0.0672
O -0.4378 3.2439 1.1900
H 2.6289 -2.1928 -1.2767
H 1.8004 -3.0203 0.0748
H 0.8658 -2.4171 -1.2920
H 0.9347 -0.5996 2.0654
H -1.2115 -1.9200 1.9887
H -1.0021 -2.1344 0.1830
H -1.1719 0.5898 1.6629
H 0.7782 1.7984 -0.6002
H -0.3490 2.3222 -1.9040
H -1.6897 3.6528 -0.3305

Harmonic vibrations (cm^-1): 55, 56, 78, 99, 124, 150, 158, 201, 228, 255, 303, 348, 411, 447, 490, 516, 523, 541, 633, 688, 720, 763, 847, 895, 927, 950, 977, 998, 1033, 1036, 1070, 1093, 1112, 1123, 1171, 1190, 1201, 1249, 1259, 1335, 1379, 1385, 1406, 1421, 1448, 1471, 1481, 1497, 1762, 1773, 2995, 3049, 3067, 3125, 3145, 3156, 3165, 3167, 3203, 3252
Zero-point energy: 105.2 kcal/mol
Entropy at 298.15 K (vibrations below 60 cm^-1 counted as 60): 469.9 J/(mol K)
Rotational constants (GHz): 1.266, 0.682, 0.599

### CC(=O)[C@@H]1C[C@@]2(C(F)F)CCCC[C@H]2CCS1, C13H20F2OS

37
CC(=O)[C@@H]1C[C@@]2(C(F)F)CCCC[C@H]2CCS1 C13H20F2OS
C 3.1470 3.0887 1.3080
C 1.7600 2.8291 0.7838
O 0.9624 3.7183 0.5864
C 1.4001 1.3670 0.5331
C 0.3038 1.2661 -0.5144
C -0.2825 -0.1201 -0.8570
C -0.7172 -0.0122 -2.3217
F -1.5627 1.0421 -2.4954
F 0.3596 0.2175 -3.1274
C 0.7455 -1.2568 -0.7530
C 0.1690 -2.6147 -1.1547
C -1.0915 -2.9420 -0.3594
C -2.1300 -1.8223 -0.4424
C -1.5576 -0.4511 -0.0346
C -1.4269 -0.4505 1.4958
C -0.7918 0.7509 2.1836
S 1.0121 0.6882 2.1847
H 3.2442 4.1286 1.6027
H 3.8702 2.8613 0.5230
H 3.3612 2.4360 2.1533
H 2.2948 0.8273 0.2192
H 0.7409 1.6898 -1.4206
H -0.5013 1.9473 -0.2475
H -1.2167 -0.8926 -2.7115
H 1.6135 -1.0188 -1.3702
H 1.0890 -1.3097 0.2818
H -0.0519 -2.6324 -2.2248
H 0.9221 -3.3862 -0.9906
H -1.5309 -3.8741 -0.7170
H -0.8154 -3.1126 0.6833
H -2.9754 -2.0551 0.2081
H -2.5384 -1.7812 -1.4536
H -2.2918 0.3193 -0.2875
H -2.4471 -0.5527 1.8782
H -0.8867 -1.3377 1.8289
H -1.1291 1.7079 1.7871
H -1.0507 0.7372 3.2423

Harmonic vibrations (cm^-1): 35, 73, 82, 88, 116, 121, 137, 177, 194, 203, 230, 260, 274, 301, 326, 339, 344, 407, 422, 446, 470, 493, 532, 549, 562, 587, 622, 644, 658, 712, 764, 814, 819, 851, 874, 894, 898, 918, 943, 970, 990, 1002, 1010, 1040, 1055, 1073, 1092, 1100, 1113, 1128, 1145, 1159, 1168, 1180, 1193, 1217, 1223, 1247, 1273, 1294, 1306, 1313, 1325, 1329, 1362, 1368, 1373, 1385, 1392, 1394, 1400, 1406, 1407, 1414, 1429, 1465, 1472, 1484, 1488, 1499, 1503, 1506, 1511, 1523, 1770, 3020, 3029, 3034, 3037, 3042, 3042, 3043, 3058, 3061, 3067, 3073, 3078, 3081, 3087, 3094, 3110, 3116, 3123, 3151, 3165
Zero-point energy: 199.0 kcal/mol
Entropy at 298.15 K (vibrations below 60 cm^-1 counted as 60): 537.3 J/(mol K)
Rotational constants (GHz): 0.617, 0.339, 0.280